Calculated bond lengths and angles (gas phase, atoms numbered as in the SMILES, hydrogens last)

**CCc1cocn1**

bond	length (Å)
C1-C2	1.526
C2-C3	1.488
C3:C4	1.351
C4:O5	1.370
O5:C6	1.348
C6:N7	1.288
N7:C3	1.397
C1-H8	1.088
C1-H9	1.089
C1-H10	1.089
C2-H11	1.090
C2-H12	1.091
C4-H13	1.073
C6-H14	1.075

angle	value (degrees)
C1-C2-C3	112.0
C2-C3-C4	130.2
C2-C3-N7	121.5
C4-C3-N7	108.2
C3-C4-O5	108.6
C4-O5-C6	103.7
O5-C6-N7	115.1
C6-N7-C3	104.3

**CCc1nc(-c2ccccc2)co1**

bond	length (Å)
C1-C2	1.528
C2-C3	1.484
C3:N4	1.291
N4:C5	1.397
C5-C6	1.463
C6:C7	1.395
C7:C8	1.390
C8:C9	1.390
C9:C10	1.392
C10:C11	1.387
C5:C12	1.355
C12:O13	1.367
O13:C3	1.356
C11:C6	1.398
C1-H14	1.089
C1-H15	1.088
C1-H16	1.088
C2-H17	1.087
C2-H18	1.091
C7-H19	1.080
C8-H20	1.081
C9-H21	1.081
C10-H22	1.081
C11-H23	1.082
C12-H24	1.073

angle	value (degrees)
C1-C2-C3	112.1
C2-C3-N4	128.6
C2-C3-O13	117.4
N4-C3-O13	114.0
C3-N4-C5	105.0
N4-C5-C6	121.8
N4-C5-C12	108.1
C6-C5-C12	130.1
C5-C6-C7	119.8
C5-C6-C11	121.1
C7-C6-C11	119.1
C6-C7-C8	120.3
C7-C8-C9	120.3
C8-C9-C10	119.6

**CCc1nc(C(=O)O)co1**

bond	length (Å)
C1-C2	1.528
C2-C3	1.483
C3:N4	1.292
N4:C5	1.392
C5-C6	1.476
C6=O7	1.200
C6-O8	1.342
C5:C9	1.349
C9:O10	1.360
O10:C3	1.360
C1-H11	1.088
C1-H12	1.088
C1-H13	1.088
C2-H14	1.087
C2-H15	1.090
O8-H16	0.969
C9-H17	1.073

angle	value (degrees)
C1-C2-C3	112.1
C2-C3-N4	129.1
C2-C3-O10	117.5
N4-C3-O10	113.4
C3-N4-C5	104.7
N4-C5-C6	121.5
N4-C5-C9	109.1
C6-C5-C9	129.3
C5-C6-O7	123.8
C5-C6-O8	113.6
O7-C6-O8	122.6
C5-C9-O10	107.6
C9-O10-C3	105.2

**CCc1nc(C(F)(F)F)co1**

bond	length (Å)
C1-C2	1.520
C2-C3	1.485
C3:N4	1.291
N4:C5	1.386
C5-C6	1.485
C6-F7	1.339
C6-F8	1.334
C6-F9	1.334
C5:C10	1.347
C10:O11	1.361
O11:C3	1.361
C1-H12	1.087
C1-H13	1.088
C1-H14	1.087
C2-H15	1.091
C2-H16	1.091
C10-H17	1.072

angle	value (degrees)
C1-C2-C3	112.0
C2-C3-N4	128.7
C2-C3-O11	117.3
N4-C3-O11	113.9
C3-N4-C5	104.0
N4-C5-C6	122.0
N4-C5-C10	109.9
C6-C5-C10	128.2
C5-C6-F7	110.2
C5-C6-F8	112.0
C5-C6-F9	112.0
F7-C6-F8	107.6
F7-C6-F9	107.6
F8-C6-F9	107.2

**CCc1nc(Cc2ccccc2)co1**

bond	length (Å)
C1-C2	1.528
C2-C3	1.484
C3:N4	1.293
N4:C5	1.395
C5-C6	1.493
C6-C7	1.505
C7:C8	1.394
C8:C9	1.391
C9:C10	1.390
C10:C11	1.391
C11:C12	1.390
C5:C13	1.350
C13:O14	1.371
O14:C3	1.355
C12:C7	1.394
C1-H15	1.088
C1-H16	1.088
C1-H17	1.089
C2-H18	1.091
C2-H19	1.087
C6-H20	1.091
C6-H21	1.091
C8-H22	1.083
C9-H23	1.081
C10-H24	1.081
C11-H25	1.081
C12-H26	1.083
C13-H27	1.073

angle	value (degrees)
C1-C2-C3	112.0
C2-C3-N4	128.5
C2-C3-O14	117.4
N4-C3-O14	114.1
C3-N4-C5	104.7
N4-C5-C6	121.7
N4-C5-C13	108.6
C6-C5-C13	129.7
C5-C6-C7	112.0
C6-C7-C8	120.7
C6-C7-C12	120.5
C8-C7-C12	118.7
C7-C8-C9	120.7
C8-C9-C10	120.1

**CCc1nc(N)co1**

bond	length (Å)
C1-C2	1.527
C2-C3	1.484
C3:N4	1.296
N4:C5	1.386
C5-N6	1.390
C5:C7	1.353
C7:O8	1.381
O8:C3	1.346
C1-H9	1.088
C1-H10	1.089
C1-H11	1.088
C2-H12	1.091
C2-H13	1.087
N6-H14	1.007
N6-H15	1.008
C7-H16	1.072

angle	value (degrees)
C1-C2-C3	112.2
C2-C3-N4	127.9
C2-C3-O8	117.8
N4-C3-O8	114.3
C3-N4-C5	104.6
N4-C5-N6	119.6
N4-C5-C7	109.2
N6-C5-C7	131.2
C5-C7-O8	107.3
C7-O8-C3	104.6